## Tautomers, computed (gas phase, 298.15 K, ±1.5 kJ/mol)

tautomer A: tautomer B, ΔH (A to B) (kJ/mol), ΔG (A to B) (kJ/mol)
- C=C(O)C=COCN: CC(=O)C=COCN, -52, -55